Conformers of C/C(=C(F)/C(=N\c1ccnnc1)C(F)F)c1cncc(N)c1 (calculated, gas phase, atoms numbered as in the SMILES, hydrogens last, ±0.1 kcal/mol)

conformer: shape | relative energy (kcal/mol)
- 1: C2-C3-C5-N6 46°; C5-N6-C7-C8 -132°; C3-C5-C13-F14 -77°; C1-C2-C16-C17 -125°; C19-C20-N21-H32 -146° | 0.00
- 2: C2-C3-C5-N6 50°; C5-N6-C7-C8 60°; C3-C5-C13-F14 54°; C1-C2-C16-C17 -125°; C19-C20-N21-H32 -146° | 0.86
- 3: C2-C3-C5-N6 54°; C5-N6-C7-C8 -129°; C3-C5-C13-F14 51°; C1-C2-C16-C17 49°; C19-C20-N21-H32 -26° | 2.01
- 4: C2-C3-C5-N6 -54°; C5-N6-C7-C8 129°; C3-C5-C13-F14 -173°; C1-C2-C16-C17 -50°; C19-C20-N21-H32 -23° | 2.83